## Calculated geometry and vibrations (gas phase, Å, at the energy minimum)

### C[Si](C)(C)c1c(C(F)(F)F)ccc2[nH]ncc12, C11H13F3N2Si

30
C11H13F3N2Si
C 0.1566 -1.3853 2.2813
C 2.7217 -0.2202 1.2873
H 3.2016 -1.0717 1.7768
H 3.3591 0.0926 0.4640
H 0.4668 -2.7064 -0.8403
H -4.2852 -0.1359 -1.8738
H 0.0583 -0.5428 2.9682
C -0.1340 0.3604 -0.1724
C -2.1924 1.8596 -1.5713
H 0.7419 -2.1558 2.7870
C 1.2734 2.4501 -0.2133
F 2.3519 1.8903 -0.7826
C -2.3675 0.5200 -1.2218
Si 1.0508 -0.8312 0.7352
H 1.9541 -3.0214 0.0566
N -3.1795 -1.5570 -0.9217
C -1.3777 -0.2184 -0.5427
H 2.6669 0.5907 2.0093
C -0.9921 2.4289 -1.2175
F 1.5070 2.4980 1.1072
H -0.8409 -1.7810 2.1014
H -2.9521 2.4253 -2.0905
C 0.0103 1.7003 -0.5369
H -0.8054 3.4615 -1.4664
F 1.2420 3.7193 -0.6355
H 1.9564 -1.8888 -1.2924
N -3.4116 -0.3221 -1.4199
C -1.9735 -1.5125 -0.3959
C 1.3700 -2.2468 -0.4441
H -1.5768 -2.3997 0.0644

Harmonic vibrations (cm^-1): 29, 52, 72, 100, 129, 134, 135, 156, 203, 207, 210, 238, 241, 245, 259, 265, 299, 344, 393, 418, 434, 482, 511, 561, 588, 612, 652, 660, 679, 683, 692, 699, 707, 771, 775, 783, 797, 823, 852, 864, 872, 881, 882, 955, 973, 983, 1112, 1119, 1167, 1184, 1197, 1222, 1287, 1294, 1295, 1303, 1304, 1353, 1368, 1408, 1439, 1457, 1464, 1464, 1469, 1473, 1484, 1490, 1531, 1622, 1648, 3030, 3030, 3036, 3104, 3105, 3122, 3134, 3134, 3159, 3202, 3228, 3267, 3691
Zero-point energy: 590 kJ/mol
Entropy at 298.15 K (vibrations below 60 cm^-1 counted as 60): 549.7 J/(mol K)
Rotational constants (GHz): 0.563, 0.402, 0.266

### C[Si](C)(C)c1c(C(F)(F)F)ccc2ccnnc12, C12H13F3N2Si

31
C12H13F3N2Si
H 0.9348 -3.7137 -1.0338
C 1.7748 -1.7768 1.2188
C 0.7313 0.3558 -2.7744
H 0.0046 2.8701 -2.5188
C -1.2542 2.1698 3.0418
C 0.8054 -2.7106 -1.4496
H 0.0177 -2.7675 -2.1976
H 1.7342 -2.4368 -1.9420
H -1.5079 -2.0280 1.6397
H 2.0027 -2.8292 1.3998
C -1.2466 -2.3815 0.6465
C -0.7338 2.3513 0.7325
N -0.5129 0.2807 1.9652
C -0.4127 0.9775 0.7960
H -1.5857 2.5575 3.9935
H 1.5508 -1.3005 2.1698
H -1.4456 3.9987 1.9476
N -0.9185 0.8526 3.0581
H -2.0667 -2.1441 -0.0342
F 0.8745 1.2578 -3.7535
H -1.1512 -3.4690 0.6713
C -0.1239 2.3556 -1.5798
C 0.1989 0.9736 -1.5035
H -0.8359 4.0868 -0.5562
Si 0.3523 -1.6472 0.0194
F -0.0799 -0.5935 -3.2525
C 0.0521 0.2317 -0.3420
C -1.1775 2.9513 1.9218
H 2.6701 -1.3159 0.7975
C -0.5889 3.0359 -0.4929
F 1.9377 -0.1923 -2.5887

Harmonic vibrations (cm^-1): 10, 49, 66, 83, 102, 123, 132, 148, 178, 188, 200, 218, 241, 247, 252, 270, 296, 336, 378, 384, 412, 475, 518, 535, 541, 586, 610, 629, 641, 687, 694, 696, 709, 718, 755, 778, 786, 817, 833, 842, 865, 875, 878, 882, 901, 989, 996, 1012, 1046, 1110, 1132, 1186, 1190, 1198, 1222, 1283, 1286, 1287, 1297, 1300, 1344, 1376, 1417, 1455, 1462, 1464, 1466, 1470, 1478, 1487, 1534, 1564, 1633, 1648, 3028, 3028, 3032, 3099, 3102, 3118, 3145, 3152, 3161, 3188, 3189, 3214, 3230
Zero-point energy: 602 kJ/mol
Entropy at 298.15 K (vibrations below 60 cm^-1 counted as 60): 564.5 J/(mol K)
Rotational constants (GHz): 0.544, 0.349, 0.238

### C[Si](C)(C)c1c(C(N)=O)sc(/N=N\c2nocc2O)c1Cl, C11H13ClN4O3SSi

34
C11H13ClN4O3SSi
C 2.8002 1.9488 3.2199
H -1.2282 2.7761 -1.1491
H -2.9326 -0.7943 0.3999
O -1.3745 -2.6710 -2.4135
Si -1.6715 0.3234 -1.4058
Cl 1.2717 1.9143 -0.1276
C 1.1212 0.2103 -0.3037
O 3.7922 2.8562 3.1527
C -1.7440 0.4470 -3.2604
N 1.5671 0.1055 2.7435
H -0.0485 -4.1932 -0.0075
H -1.6913 2.0580 0.3951
S 1.8220 -2.2417 -0.3514
H -3.1287 -1.6886 -1.1185
H -4.0004 -0.1779 -0.8556
C -3.0558 -0.6970 -0.6802
C -1.8710 2.0344 -0.6796
H 4.4587 2.5156 2.5463
H 1.3675 2.5565 4.8283
H -2.6786 0.9208 -3.5670
H -1.6853 -0.5398 -3.7142
C -0.6097 -2.8751 -1.4902
H -1.0728 -4.8271 -1.2396
H -0.9223 1.0569 -3.6388
N 3.4563 -0.3019 0.5031
N 3.6592 0.4027 1.5173
O 0.9874 0.8167 3.7694
C 0.2647 -1.8053 -0.9447
C 1.7252 1.9197 4.0418
C -0.0041 -0.4514 -0.8864
H -2.9083 2.3333 -0.8502
C 2.1487 -0.6201 0.0746
N -0.4532 -4.1031 -0.9213
C 2.6385 0.7916 2.4135

Harmonic vibrations (cm^-1): 20, 22, 33, 41, 68, 71, 112, 118, 123, 139, 147, 153, 167, 168, 183, 202, 226, 234, 252, 265, 273, 287, 320, 333, 346, 359, 379, 387, 416, 428, 487, 526, 549, 572, 591, 600, 611, 640, 654, 691, 693, 698, 713, 724, 739, 761, 782, 788, 791, 812, 856, 870, 876, 893, 927, 952, 985, 1093, 1106, 1127, 1147, 1190, 1255, 1284, 1286, 1296, 1306, 1331, 1339, 1444, 1444, 1454, 1461, 1465, 1467, 1477, 1486, 1496, 1512, 1546, 1628, 1695, 1751, 3028, 3030, 3030, 3101, 3105, 3107, 3136, 3144, 3151, 3295, 3590, 3724, 3791
Zero-point energy: 624 kJ/mol
Entropy at 298.15 K (vibrations below 60 cm^-1 counted as 60): 664.8 J/(mol K)
Rotational constants (GHz): 0.408, 0.174, 0.148

### C[Si](C)(C)c1c(/C=N/c2nnco2)nnc(O)c1OCC/C=N/O, C13H18N6O4Si

42
C13H18N6O4Si
H 3.5391 0.4219 0.4961
H -3.3441 -0.2618 0.6382
H -0.6312 2.9043 0.3128
C 2.3883 2.8909 -0.6646
Si -1.0003 0.4876 0.8161
H 0.7576 4.0378 -1.3970
C -2.5818 -0.3109 1.4184
H 1.2103 1.1036 1.7283
C 0.9661 2.3308 -2.6687
H -0.0281 1.0460 2.9788
H 1.7246 1.6037 -2.9476
N -1.0014 -5.2282 3.3512
C -0.1778 0.3488 -1.9600
H -0.8250 -3.8047 -0.3102
O 0.1733 -3.3573 3.3293
N -1.2069 -4.5937 2.1225
O 0.0618 0.3506 -4.3311
N 2.6445 1.6474 -0.5848
H 0.5294 2.7551 -3.5693
H 2.7826 3.5800 0.0788
C -0.4922 -3.5151 2.1585
C -0.1942 -4.4689 4.0048
C -0.0900 -0.3459 -3.1894
N -0.3781 -2.3884 -2.2221
H 0.6872 -0.4580 2.3833
H -2.9510 0.2735 2.2642
N -0.1948 -1.6502 -3.3079
O 3.4591 1.3783 0.5224
C -0.5077 -1.7860 -1.0405
C -0.4789 -0.3805 -0.8208
C -0.5964 -2.7926 0.0198
H 0.2030 -4.6183 4.9913
H 0.0477 -0.3087 -5.0375
C -1.4927 2.2622 0.4830
C 1.5591 3.4121 -1.7949
H -2.0203 2.6259 1.3683
N -0.3519 -2.4999 1.2414
H -2.4889 -1.3438 1.7398
C 0.3545 0.5343 2.0921
O -0.0736 1.6915 -1.9074
H 2.1800 4.0654 -2.4141
H -2.1609 2.3614 -0.3717

Harmonic vibrations (cm^-1): 13, 21, 31, 44, 46, 62, 71, 87, 94, 104, 124, 137, 140, 152, 173, 189, 195, 210, 220, 234, 239, 251, 271, 277, 295, 299, 321, 355, 367, 401, 406, 439, 459, 486, 516, 560, 574, 588, 628, 644, 655, 665, 689, 692, 696, 709, 749, 776, 779, 784, 800, 819, 850, 858, 861, 872, 873, 901, 932, 956, 962, 967, 992, 1016, 1023, 1044, 1049, 1096, 1133, 1147, 1197, 1227, 1238, 1250, 1263, 1282, 1285, 1288, 1296, 1302, 1326, 1336, 1394, 1403, 1429, 1442, 1447, 1455, 1457, 1459, 1465, 1466, 1469, 1476, 1485, 1506, 1552, 1556, 1572, 1600, 1683, 1707, 3028, 3030, 3031, 3036, 3075, 3085, 3098, 3109, 3110, 3120, 3120, 3138, 3142, 3155, 3155, 3299, 3752, 3836
Zero-point energy: 836 kJ/mol
Entropy at 298.15 K (vibrations below 60 cm^-1 counted as 60): 712.3 J/(mol K)
Rotational constants (GHz): 0.349, 0.142, 0.125

### C[Si](C)(C)c1c(/C=N/c2nnco2)nnc(O)c1OCC/C=N\O, C13H18N6O4Si

42
C13H18N6O4Si
H 1.2017 -2.6729 -1.6039
C -3.6861 -3.2359 -3.5900
H -1.5760 -0.2640 1.5283
C 0.7141 0.2395 -0.7309
C -2.0309 -2.0351 -3.1164
O -1.2768 3.5217 2.9563
H 1.0083 3.2284 3.8313
H -0.2685 -0.4703 -3.9837
C 1.4532 2.6090 1.8527
H 1.0789 -3.6142 -0.1234
H 2.5555 -1.3664 1.3490
H -2.1913 3.8049 2.8917
H -4.6488 -3.6939 -3.4598
N -1.7731 -2.5579 -4.2720
C 1.8820 2.3110 -1.0333
H 2.9049 3.8333 -1.3003
C -0.2690 1.5966 3.3644
N -2.8800 -3.3520 -4.5861
H 1.4319 -2.4811 2.1239
C -0.3808 -0.5056 -2.9015
H -2.1729 -1.2986 0.2264
C 0.5720 -2.8657 -0.7343
C 0.4976 0.3738 -2.1278
H -0.3253 0.5337 3.5576
O -3.2248 -2.4282 -2.6090
H 1.3749 -0.7536 2.4981
H 0.6822 3.2025 1.3643
H -1.5764 -2.0165 1.7313
H -0.3605 -3.2971 -1.0923
N -1.4107 2.1462 3.2125
H 2.3950 3.1496 1.8273
N 1.6990 2.3118 -2.3357
O 1.5986 1.3496 1.1678
O 2.6389 3.3056 -0.5355
C 1.5295 -1.4776 1.7030
H 1.8248 1.6628 3.7331
Si 0.2958 -1.3258 0.3019
N 0.9759 1.3514 -2.8950
C 1.3768 1.3157 -0.1642
C 1.0565 2.2884 3.2809
C -1.4226 -1.2112 1.0095
N -1.2732 -1.2120 -2.3162

Harmonic vibrations (cm^-1): 21, 22, 32, 40, 44, 64, 74, 77, 103, 116, 125, 132, 151, 156, 169, 180, 189, 195, 202, 217, 234, 257, 279, 299, 306, 331, 332, 358, 374, 404, 432, 449, 486, 519, 558, 573, 583, 588, 638, 655, 659, 681, 694, 704, 713, 716, 748, 775, 781, 787, 801, 823, 850, 851, 853, 868, 871, 890, 896, 922, 944, 967, 992, 1012, 1026, 1047, 1054, 1103, 1136, 1147, 1196, 1224, 1242, 1250, 1265, 1277, 1286, 1289, 1298, 1320, 1332, 1338, 1383, 1386, 1400, 1414, 1444, 1458, 1458, 1461, 1465, 1468, 1474, 1476, 1480, 1520, 1552, 1558, 1572, 1601, 1682, 1709, 3029, 3029, 3034, 3063, 3076, 3102, 3108, 3110, 3117, 3122, 3132, 3139, 3144, 3150, 3190, 3299, 3750, 3844
Zero-point energy: 837 kJ/mol
Entropy at 298.15 K (vibrations below 60 cm^-1 counted as 60): 709.7 J/(mol K)
Rotational constants (GHz): 0.347, 0.133, 0.117

### C[Si](C)(C)c1c(/C=N\c2nnco2)nnc(O)c1OCC/C=N/O, C13H18N6O4Si

42
C13H18N6O4Si
C -1.3634 -0.4882 5.5178
H 0.2205 -4.0201 -0.5357
C -1.2958 -0.0268 1.0461
N -0.3902 -1.0770 3.7017
N -1.0851 2.2015 1.5044
H -0.1052 3.2421 -1.7834
C -0.0323 2.2534 0.7180
C 0.9302 -1.5169 -2.3452
H 2.0598 -1.8575 1.5025
N -1.1633 1.4639 -3.1111
H 0.1243 4.0198 1.2610
H 1.7019 -0.7860 -2.5806
H 2.8024 -2.6735 0.1205
H 1.0408 3.6275 -3.0587
H -1.6302 -0.1456 6.4999
H 2.8904 -0.9127 0.2603
H -2.4897 0.3506 -3.7963
C 2.2556 -1.7815 0.4318
N -1.7419 1.0604 1.6694
C -2.1404 -1.2169 1.3401
H 1.2580 -2.4891 -2.7197
C 0.0666 1.7509 -3.2709
O 1.5408 1.1717 -0.8069
H 0.0203 -1.2418 -2.8799
O 0.6044 3.4426 0.6525
O -1.5526 0.4379 -3.9844
H 0.6666 1.2204 -4.0073
C 0.6676 2.8205 -2.4229
N -0.1903 -0.6150 5.0104
Si 0.6535 -1.6387 -0.5057
C -1.6724 -1.1746 3.5635
H -2.6349 -1.7031 0.5056
C 0.4453 1.1484 -0.0119
N -2.3896 -1.6866 2.4992
C 1.8473 2.3290 -1.5996
H -1.3116 -3.1826 -0.7199
C -0.3655 -3.1696 -0.1784
H 2.2260 3.1279 -0.9687
H -0.5654 -3.3336 0.8800
H 2.6471 1.9784 -2.2493
C -0.1871 -0.0700 0.1791
O -2.3628 -0.8396 4.6728

Harmonic vibrations (cm^-1): 10, 23, 31, 37, 49, 64, 73, 95, 112, 117, 130, 143, 161, 173, 182, 187, 199, 208, 227, 235, 243, 257, 276, 292, 302, 329, 342, 368, 394, 408, 414, 461, 486, 505, 522, 555, 571, 582, 612, 645, 650, 664, 684, 690, 700, 713, 732, 766, 771, 778, 800, 812, 842, 859, 870, 873, 877, 904, 920, 942, 960, 964, 966, 989, 1008, 1029, 1059, 1116, 1139, 1161, 1198, 1200, 1239, 1246, 1264, 1277, 1288, 1290, 1295, 1298, 1328, 1351, 1366, 1387, 1418, 1429, 1448, 1455, 1457, 1464, 1468, 1470, 1475, 1481, 1485, 1514, 1552, 1563, 1584, 1608, 1705, 1707, 3027, 3027, 3030, 3044, 3081, 3101, 3109, 3110, 3115, 3126, 3126, 3127, 3132, 3142, 3151, 3300, 3751, 3839
Zero-point energy: 837 kJ/mol
Entropy at 298.15 K (vibrations below 60 cm^-1 counted as 60): 700.9 J/(mol K)
Rotational constants (GHz): 0.356, 0.161, 0.142